A relaxed molecule: calculated positions (Å); atoms in the order of the SMILES, hydrogens last

N#CCCSSCc1ccc(N)cc1

atom	x (Å)	y (Å)	z (Å)
N1	3.208	1.153	-0.279
C2	2.508	0.650	-1.051
C3	1.583	-0.019	-1.966
C4	1.007	-1.263	-1.298
S5	-0.347	-2.047	-2.228
S6	-1.673	-0.563	-2.623
C7	-2.605	-0.370	-1.057
C8	-1.714	0.028	0.075
C9	-1.030	1.246	0.040
C10	-0.059	1.550	0.976
C11	0.263	0.635	1.987
N12	1.257	0.946	2.911
C13	-0.463	-0.554	2.066
C14	-1.437	-0.851	1.116
H15	0.775	0.675	-2.203
H16	2.097	-0.268	-2.893
H17	1.761	-2.049	-1.232
H18	0.669	-1.029	-0.292
H19	-3.131	-1.300	-0.850
H20	-3.340	0.401	-1.301
H21	-1.235	1.949	-0.758
H22	0.479	2.487	0.920
H23	1.628	0.146	3.396
H24	2.000	1.508	2.527
H25	-0.245	-1.262	2.854
H26	-1.955	-1.800	1.167

Triple bond: N1#C2
Aromatic bonds: C8:C9, C8:C14, C9:C10, C10:C11, C11:C13, C13:C14

Angles: N1–C2–C3 177°, C2–C3–C4 110°, C3–C4–S5 114°, C4–S5–S6 106°, S5–S6–C7 104°, S6–C7–C8 112°, C7–C8–C9 120°, C7–C8–C14 121°, C9–C8–C14 118°, C8–C9–C10 121°, C9–C10–C11 120°, C10–C11–N12 120°, C10–C11–C13 119°, N12–C11–C13 122°, C11–C13–C14 120°, C8–C14–C13 121°